Conformers, computed (gas phase, atoms numbered as in the SMILES, hydrogens last, ±0.1 kcal/mol)

CC(C)(C)c1nnc2nnsc2c1C=O:

conformer,shape,relative energy (kcal/mol)
1,C1-C2-C5-N6 -119°; C12-C13-C14-O15 0°,0.00
2,C1-C2-C5-N6 131°; C12-C13-C14-O15 155°,5.03

CC(C)(C)c1nncc(CC(=O)[C@H]2CCCOCC2)n1:

conformer,shape,relative energy (kcal/mol)
1,C1-C2-C5-N6 -119°; C8-C9-C10-C11 -84°; C9-C10-C11-O12 51°; C10-C11-C13-C14 71°,0.00
2,C1-C2-C5-N6 -3°; C8-C9-C10-C11 -68°; C9-C10-C11-O12 25°; C10-C11-C13-C14 84°,0.05
3,C1-C2-C5-N6 -167°; C8-C9-C10-C11 -82°; C9-C10-C11-O12 141°; C10-C11-C13-C14 168°,0.11
4,C1-C2-C5-N6 53°; C8-C9-C10-C11 -79°; C9-C10-C11-O12 57°; C10-C11-C13-C14 70°,0.28
5,C1-C2-C5-N6 -123°; C8-C9-C10-C11 -75°; C9-C10-C11-O12 105°; C10-C11-C13-C14 -39°,0.49

CC(C)(C)c1nnccc1COB(O)O:

conformer,shape,relative energy (kcal/mol)
1,C1-C2-C5-N6 -107°; C9-C10-C11-O12 21°; C10-C11-O12-B13 92°; C11-O12-B13-O14 1°; O12-B13-O14-H29 -180°,0.00
2,C1-C2-C5-N6 125°; C9-C10-C11-O12 -86°; C10-C11-O12-B13 95°; C11-O12-B13-O14 1°; O12-B13-O14-H29 178°,0.59
3,C1-C2-C5-N6 -15°; C9-C10-C11-O12 -14°; C10-C11-O12-B13 180°; C11-O12-B13-O14 -180°; O12-B13-O14-H29 180°,4.19
4,C1-C2-C5-N6 -153°; C9-C10-C11-O12 -116°; C10-C11-O12-B13 82°; C11-O12-B13-O14 -176°; O12-B13-O14-H29 180°,4.88
5,C1-C2-C5-N6 -28°; C9-C10-C11-O12 -115°; C10-C11-O12-B13 179°; C11-O12-B13-O14 180°; O12-B13-O14-H29 -180°,5.72

CC(C)(C)c1nncn1C(=O)c1ccc(CB(O)O)cc1Br:

conformer,shape,relative energy (kcal/mol)
1,C1-C2-C5-N6 111°; C8-N9-C10-O11 -157°; N9-C10-C12-C13 -123°; C14-C15-C16-B17 80°; C15-C16-B17-O18 170°,0.00
2,C1-C2-C5-N6 -6°; C8-N9-C10-O11 -159°; N9-C10-C12-C13 -120°; C14-C15-C16-B17 -85°; C15-C16-B17-O18 0°,2.32
3,C1-C2-C5-N6 -126°; C8-N9-C10-O11 -156°; N9-C10-C12-C13 -123°; C14-C15-C16-B17 -97°; C15-C16-B17-O18 175°,2.36
4,C1-C2-C5-N6 111°; C8-N9-C10-O11 -157°; N9-C10-C12-C13 -123°; C14-C15-C16-B17 92°; C15-C16-B17-O18 -97°,2.95
5,C1-C2-C5-N6 111°; C8-N9-C10-O11 -156°; N9-C10-C12-C13 -123°; C14-C15-C16-B17 101°; C15-C16-B17-O18 37°,3.00

CC(C)(C)c1nnnc2c1NCC2:

conformer,shape,relative energy (kcal/mol)
1,C1-C2-C5-N6 -124°,0.00
2,C1-C2-C5-N6 177°,0.35

CC(C)(C)c1nnnc2ccc(/C=C\c3nnno3)cc12:

conformer,shape,relative energy (kcal/mol)
1,C1-C2-C5-N6 0°; C11-C12-C13-C14 -136°; C13-C14-C15-N16 -175°,0.00
2,C1-C2-C5-N6 118°; C11-C12-C13-C14 -136°; C13-C14-C15-N16 -168°,0.02
3,C1-C2-C5-N6 -1°; C11-C12-C13-C14 45°; C13-C14-C15-N16 -171°,0.95